# Reaction enthalpies from bond strengths (calculated, isolated molecules, 298.15 K, bond dissociation enthalpies in kJ/mol, ±2 kJ/mol)

O=C(CO)C(O)C(F)F + water (O) -> hydrogen peroxide (OO) + O=C(CO)CC(F)F: ΔH 262.5 kJ/mol
  broken: O-C in O=C(CO)C(O)C(F)F 378.9, O-H in water (O) 496.4
  formed: O-O in hydrogen peroxide (OO) 209.5, C-H in O=C(CO)CC(F)F 403.3

CS(=O)(=O)C1COOC1 + chlorine (ClCl) -> O=S(=O)(CCl)C1COOC1 + hydrogen chloride (Cl): ΔH -90.3 kJ/mol
  broken: C-H in CS(=O)(=O)C1COOC1 435.1, Cl-Cl in chlorine (ClCl) 242.0
  formed: C-Cl in O=S(=O)(CCl)C1COOC1 336.3, H-Cl in hydrogen chloride (Cl) 431.1

CCc1cccc(S(=O)(=O)OC)c1 + hydrogen peroxide (OO) -> CCc1cccc(O)c1 + COS(=O)(=O)O: ΔH -273.9 kJ/mol
  broken: C-S in CCc1cccc(S(=O)(=O)OC)c1 372.9, O-O in hydrogen peroxide (OO) 209.5
  formed: C-O in CCc1cccc(O)c1 465.7, S-O in COS(=O)(=O)O 390.6